**Conformers (computed, isolated molecules, atoms numbered as in the SMILES, hydrogens last, ±0.4 kJ/mol)**

c1n[nH]cc1CCCc1nn[nH]n1:

conformer: shape | relative energy (kJ/mol)
1: C4-C5-C6-C7 -92°; C5-C6-C7-C8 63°; C6-C7-C8-C9 62°; C7-C8-C9-N10 -99° | 0.0
2: C4-C5-C6-C7 -94°; C5-C6-C7-C8 62°; C6-C7-C8-C9 62°; C7-C8-C9-N10 70° | 2.3
3: C4-C5-C6-C7 88°; C5-C6-C7-C8 63°; C6-C7-C8-C9 63°; C7-C8-C9-N10 63° | 4.2
4: C4-C5-C6-C7 114°; C5-C6-C7-C8 -68°; C6-C7-C8-C9 71°; C7-C8-C9-N10 -122° | 4.4
5: C4-C5-C6-C7 88°; C5-C6-C7-C8 64°; C6-C7-C8-C9 65°; C7-C8-C9-N10 -94° | 4.6

C=CCCOC(=O)OCBr:

1: C1-C2-C3-C4 114°; C2-C3-C4-O5 -64°; C3-C4-O5-C6 98°; C4-O5-C6-O7 6°; O5-C6-O8-C9 -175° | 0.0
2: C1-C2-C3-C4 -114°; C2-C3-C4-O5 -178°; C3-C4-O5-C6 81°; C4-O5-C6-O7 2°; O5-C6-O8-C9 175° | 0.1
3: C1-C2-C3-C4 -112°; C2-C3-C4-O5 -173°; C3-C4-O5-C6 -81°; C4-O5-C6-O7 -1°; O5-C6-O8-C9 -176° | 0.4
4: C1-C2-C3-C4 113°; C2-C3-C4-O5 179°; C3-C4-O5-C6 -83°; C4-O5-C6-O7 -1°; O5-C6-O8-C9 176° | 0.6
5: C1-C2-C3-C4 -118°; C2-C3-C4-O5 -62°; C3-C4-O5-C6 180°; C4-O5-C6-O7 1°; O5-C6-O8-C9 -175° | 1.0